Bond lengths and angles, calculated (isolated molecules, atoms numbered as in the SMILES, hydrogens last)

CC(C)(C)[C@@]1(NS(=O)(=O)c2cnc(N)s2)SCC[C@@H]1C(F)(F)F

bond: length (Å)
- C1-C2: 1.536
- C2-C3: 1.530
- C2-C4: 1.533
- C2-C5: 1.569
- C5-N6: 1.465
- N6-S7: 1.626
- S7=O8: 1.425
- S7=O9: 1.427
- S7-C10: 1.739
- C10:C11: 1.364
- C11:N12: 1.367
- N12:C13: 1.306
- C13-N14: 1.368
- C13:S15: 1.736
- C5-S16: 1.830
- S16-C17: 1.818
- C17-C18: 1.525
- C18-C19: 1.527
- C19-C20: 1.520
- C20-F21: 1.339
- C20-F22: 1.343
- C20-F23: 1.337
- C19-C5: 1.561
- S15:C10: 1.730

angle: value (degrees)
- C1-C2-C3: 109.2
- C1-C2-C4: 106.4
- C1-C2-C5: 111.9
- C3-C2-C4: 108.6
- C3-C2-C5: 111.1
- C4-C2-C5: 109.5
- C2-C5-N6: 108.9
- C2-C5-S16: 108.5
- C2-C5-C19: 117.2
- N6-C5-S16: 111.0
- N6-C5-C19: 110.3
- S16-C5-C19: 100.6
- C5-N6-S7: 133.7
- N6-S7-O8: 110.2

CC(C)(C)[C@@]1(O)C[C@H]1NO

bond: length (Å)
- C1-C2: 1.531
- C2-C3: 1.529
- C2-C4: 1.530
- C2-C5: 1.529
- C5-O6: 1.411
- C5-C7: 1.496
- C7-C8: 1.508
- C8-N9: 1.430
- N9-O10: 1.445
- C8-C5: 1.515

angle: value (degrees)
- C1-C2-C3: 108.0
- C1-C2-C4: 109.7
- C1-C2-C5: 109.0
- C3-C2-C4: 108.4
- C3-C2-C5: 114.1
- C4-C2-C5: 107.5
- C2-C5-O6: 112.9
- C2-C5-C7: 123.1
- C2-C5-C8: 127.8
- O6-C5-C7: 110.8
- O6-C5-C8: 111.8
- C7-C5-C8: 60.1
- C5-C7-C8: 60.5
- C7-C8-N9: 118.3